Electron affinities of radicals (computed, isolated molecules, 298.15 K, machine-learned potential, ±2 kJ/mol):

{"radical": "O=C1[CH]C(C2CC2)C(=O)O1", "anion": "O=C1[CH-]C(C2CC2)C(=O)O1", "electron_affinity_kj_per_mol": 256}
{"radical": "O=C1C[C](C2CC2)C(=O)O1", "anion": "O=C1C[C-](C2CC2)C(=O)O1", "electron_affinity_kj_per_mol": 219}